## Electron affinities of radicals, computed (gas phase, 298.15 K, from a machine-learned potential, ±1.9 kJ/mol)

| radical | anion | electron affinity (kJ/mol) |
| --- | --- | --- |
| C1OCC2C[N]CC2S1 | C1OCC2C[N-]CC2S1 | 94 |
| [NH]C=CCCO | [NH-]C=CCCO | 134 |
| COC(N)(C#N)C[NH] | COC(N)(C#N)C[NH-] | 164 |
| C#CC(O)C(=O)[CH]O | C#CC(O)C(=O)[CH-]O | 194 |
| [CH2]C(=O)CCN=O | [CH2-]C(=O)CCN=O | 206 |
| C#C[C](O)C(=O)CO | C#C[C-](O)C(=O)CO | 207 |
| NC=CCC[O] | NC=CCC[O-] | 217 |
| COC([NH])(C#N)CN | COC([NH-])(C#N)CN | 224 |
| CC(=O)[CH]CN=O | CC(=O)[CH-]CN=O | 224 |
| CCC=CC(=O)[CH]C=O | CCC=CC(=O)[CH-]C=O | 283 |
| [C]#CCCON=O | [C-]#CCCON=O | 313 |
| C#CC([O])C(=O)CO | C#CC([O-])C(=O)CO | 317 |
| [C]#CC(O)C(=O)CO | [C-]#CC(O)C(=O)CO | 370 |
| [NH]S(=O)(=O)c1ncon1 | [NH-]S(=O)(=O)c1ncon1 | 377 |